Conformers, calculated (isolated molecules, atoms numbered as in the SMILES, hydrogens last, ±0.4 kJ/mol)

O=C1[C@H](c2ccccc2)CC[C@H]1c1cccs1:

| conformer | shape | energy above the lowest (kJ/mol) |
| --- | --- | --- |
| 1 | C2-C3-C4-C5 -47°; C11-C12-C13-C14 -146° | 0.00 |
| 2 | C2-C3-C4-C5 -50°; C11-C12-C13-C14 151° | 0.10 |
| 3 | C2-C3-C4-C5 124°; C11-C12-C13-C14 137° | 0.17 |
| 4 | C2-C3-C4-C5 -118°; C11-C12-C13-C14 -138° | 0.32 |
| 5 | C2-C3-C4-C5 -110°; C11-C12-C13-C14 -144° | 4.39 |

O=C1[C@@H](c2ccccc2)CC[C@H]1c1cccs1:

| conformer | shape | energy above the lowest (kJ/mol) |
| --- | --- | --- |
| 1 | C2-C3-C4-C5 60°; C11-C12-C13-C14 149° | 0.00 |
| 2 | C2-C3-C4-C5 -120°; C11-C12-C13-C14 154° | 0.11 |
| 3 | C2-C3-C4-C5 -60°; C11-C12-C13-C14 -134° | 4.17 |
| 4 | C2-C3-C4-C5 -129°; C11-C12-C13-C14 -146° | 4.17 |
| 5 | C2-C3-C4-C5 -61°; C11-C12-C13-C14 68° | 5.48 |

O=C1[C@H](c2ccco2)CC[C@H]1C1CC1:

| conformer | shape | energy above the lowest (kJ/mol) |
| --- | --- | --- |
| 1 | C2-C3-C4-C5 112°; C10-C11-C12-C13 -154° | 0.00 |
| 2 | C2-C3-C4-C5 5°; C10-C11-C12-C13 -84° | 0.64 |
| 3 | C2-C3-C4-C5 115°; C10-C11-C12-C13 87° | 1.79 |
| 4 | C2-C3-C4-C5 5°; C10-C11-C12-C13 86° | 2.10 |
| 5 | C2-C3-C4-C5 15°; C10-C11-C12-C13 89° | 3.85 |

O=C1[C@@H](C2CC2)CC[C@H]1c1ccco1:

| conformer | shape | energy above the lowest (kJ/mol) |
| --- | --- | --- |
| 1 | C2-C3-C4-C5 152°; C8-C9-C10-C11 128° | 0.00 |
| 2 | C2-C3-C4-C5 -155°; C8-C9-C10-C11 -127° | 0.74 |
| 3 | C2-C3-C4-C5 -47°; C8-C9-C10-C11 130° | 0.79 |
| 4 | C2-C3-C4-C5 -82°; C8-C9-C10-C11 121° | 1.79 |

O=C1[C@H](c2ccco2)CC[C@H]1C1CCC1:

| conformer | shape | energy above the lowest (kJ/mol) |
| --- | --- | --- |
| 1 | C2-C3-C4-C5 112°; C10-C11-C12-C13 -67° | 0.00 |
| 2 | C2-C3-C4-C5 5°; C10-C11-C12-C13 -66° | 0.67 |
| 3 | C2-C3-C4-C5 7°; C10-C11-C12-C13 55° | 1.43 |
| 4 | C2-C3-C4-C5 113°; C10-C11-C12-C13 73° | 1.99 |
| 5 | C2-C3-C4-C5 7°; C10-C11-C12-C13 73° | 2.31 |

O=C1[C@@H](C2CCC2)CC[C@H]1c1ccco1:

| conformer | shape | energy above the lowest (kJ/mol) |
| --- | --- | --- |
| 1 | C2-C3-C4-C5 -69°; C9-C10-C11-C12 -128° | 0.00 |
| 2 | C2-C3-C4-C5 171°; C9-C10-C11-C12 132° | 0.18 |
| 3 | C2-C3-C4-C5 -174°; C9-C10-C11-C12 119° | 1.40 |
| 4 | C2-C3-C4-C5 169°; C9-C10-C11-C12 -135° | 2.40 |
| 5 | C2-C3-C4-C5 -63°; C9-C10-C11-C12 123° | 2.87 |